Conformers, calculated (isolated molecules, atoms numbered as in the SMILES, hydrogens last, machine-learned potential, ±0.1 kcal/mol)

O=C(O)[C@H](CC(F)(F)F)Oc1cc(NC(=O)[C@@]2(F)CCCN2)[nH]n1:

| conformer | shape | ΔE (kcal/mol) |
| --- | --- | --- |
| 1 | O1-C2-O3-H25 -178°; O1-C2-C4-C5 1°; C2-C4-C5-C6 166°; C4-C5-C6-F7 65°; C2-C4-O10-C11 -91°; hydrogen bond O3-H···N24 1.80 Å; hydrogen bond N23-H···O16 2.06 Å | 0.00 |
| 2 | O1-C2-O3-H25 -3°; O1-C2-C4-C5 -75°; C2-C4-C5-C6 165°; C4-C5-C6-F7 -173°; C2-C4-O10-C11 -71°; hydrogen bond N23-H···O16 2.09 Å | 1.67 |
| 3 | O1-C2-O3-H25 -1°; O1-C2-C4-C5 78°; C2-C4-C5-C6 66°; C4-C5-C6-F7 52°; C2-C4-O10-C11 -65°; hydrogen bond N23-H···O16 2.09 Å | 2.31 |
| 4 | O1-C2-O3-H25 -1°; O1-C2-C4-C5 77°; C2-C4-C5-C6 66°; C4-C5-C6-F7 -69°; C2-C4-O10-C11 -65°; hydrogen bond N23-H···O16 2.08 Å | 3.71 |
| 5 | O1-C2-O3-H25 -1°; O1-C2-C4-C5 78°; C2-C4-C5-C6 66°; C4-C5-C6-F7 52°; C2-C4-O10-C11 -66°; hydrogen bond N23-H···O16 2.08 Å | 4.03 |

O=C(O)[C@H](CCc1cccnc1S)c1ccccc1:

| conformer | shape | ΔE (kcal/mol) |
| --- | --- | --- |
| 1 | O1-C2-O3-H20 2°; O1-C2-C4-C5 29°; C2-C4-C5-C6 65°; C4-C5-C6-C7 -179°; C5-C6-C7-C8 93° | 0.00 |
| 2 | O1-C2-O3-H20 -2°; O1-C2-C4-C5 -125°; C2-C4-C5-C6 58°; C4-C5-C6-C7 65°; C5-C6-C7-C8 -97° | 0.46 |
| 3 | O1-C2-O3-H20 -1°; O1-C2-C4-C5 -132°; C2-C4-C5-C6 176°; C4-C5-C6-C7 -61°; C5-C6-C7-C8 103° | 0.72 |
| 4 | O1-C2-O3-H20 0°; O1-C2-C4-C5 38°; C2-C4-C5-C6 81°; C4-C5-C6-C7 -57°; C5-C6-C7-C8 -74° | 1.03 |
| 5 | O1-C2-O3-H20 -1°; O1-C2-C4-C5 -133°; C2-C4-C5-C6 173°; C4-C5-C6-C7 -180°; C5-C6-C7-C8 -96° | 1.31 |

O=C(O)[C@H](COc1sc(Cl)nc1[N+](=O)[O-])[N+](=O)[O-]:

| conformer | shape | ΔE (kcal/mol) |
| --- | --- | --- |
| 1 | O1-C2-O3-H19 0°; O1-C2-C4-C5 112°; C2-C4-C5-O6 177°; C4-C5-O6-C7 133°; C5-O6-C7-S8 -120° | 0.00 |
| 2 | O1-C2-O3-H19 -1°; O1-C2-C4-C5 110°; C2-C4-C5-O6 178°; C4-C5-O6-C7 132°; C5-O6-C7-S8 -123° | 0.04 |
| 3 | O1-C2-O3-H19 1°; O1-C2-C4-C5 -26°; C2-C4-C5-O6 -180°; C4-C5-O6-C7 140°; C5-O6-C7-S8 -110° | 0.10 |
| 4 | O1-C2-O3-H19 1°; O1-C2-C4-C5 127°; C2-C4-C5-O6 178°; C4-C5-O6-C7 -162°; C5-O6-C7-S8 -102° | 0.51 |
| 5 | O1-C2-O3-H19 -1°; O1-C2-C4-C5 -71°; C2-C4-C5-O6 -47°; C4-C5-O6-C7 -125°; C5-O6-C7-S8 125° | 0.70 |